Computed positions (Å), relaxed molecules. Atoms in the order of the SMILES, hydrogens last

# N#CC/C(=C/F)C1CC1

atom  x (Å)   y (Å)   z (Å)
N1    0.954   -3.821  -0.025
C2    0.759   -2.749  -0.412
C3    0.504   -1.388  -0.876
C4    -0.270  -0.532  0.096
C5    -0.669  -1.031  1.263
F6    -1.387  -0.312  2.135
C7    -0.542  0.849   -0.371
C8    -0.468  2.022   0.559
C9    0.610   1.823   -0.466
H10   1.462   -0.914  -1.096
H11   -0.038  -1.446  -1.822
H12   -0.465  -2.030  1.615
H13   -1.270  0.917   -1.171
H14   -0.221  1.822   1.590
H15   -1.174  2.823   0.406
H16   1.571   1.483   -0.109
H17   0.644   2.486   -1.316

C4=C5 Z: C7 and F6 on the same side

# C=C/C=C(/C(=O)CC(C)=O)C1CCC1

atom  x (Å)   y (Å)   z (Å)
C1    2.613   1.407   2.242
C2    1.486   1.435   1.516
C3    0.978   0.241   0.867
C4    -0.115  0.145   0.077
C5    -0.340  -1.121  -0.664
O6    -1.050  -1.142  -1.654
C7    0.355   -2.405  -0.220
C8    1.689   -2.557  -0.938
C9    1.622   -2.985  -2.376
O10   2.734   -2.334  -0.367
C11   -1.090  1.239   -0.236
C12   -1.429  2.340   0.802
C13   -2.891  2.282   0.321
C14   -2.599  0.880   -0.251
H15   3.000   2.298   2.715
H16   3.170   0.488   2.370
H17   0.956   2.367   1.390
H18   1.598   -0.638  1.001
H19   -0.307  -3.217  -0.516
H20   0.528   -2.432  0.851
H21   2.590   -2.860  -2.849
H22   0.850   -2.421  -2.900
H23   1.329   -4.036  -2.414
H24   -0.834  1.698   -1.194
H25   -1.334  1.954   1.817
H26   -0.907  3.292   0.730
H27   -3.075  3.003   -0.474
H28   -3.673  2.373   1.071
H29   -3.038  0.598   -1.203
H30   -2.813  0.105   0.487

C3=C4 E: C2 and C5 on opposite sides

# COC/C(=C\[C@H]1CO1)C1CC1

atom  x (Å)   y (Å)   z (Å)
C1    1.471   -2.207  1.247
O2    1.801   -0.871  1.568
C3    0.675   -0.014  1.490
C4    0.264   0.240   0.063
C5    -0.928  -0.093  -0.450
C6    -2.048  -0.734  0.259
C7    -3.427  -0.511  -0.185
O8    -2.758  -1.727  -0.504
C9    1.323   0.900   -0.744
C10   1.397   2.408   -0.764
C11   1.033   1.645   -2.010
H12   1.090   -2.298  0.227
H13   0.717   -2.597  1.938
H14   2.382   -2.790  1.345
H15   0.991   0.925   1.946
H16   -0.142  -0.425  2.088
H17   -1.123  0.102   -1.499
H18   -1.903  -1.016  1.293
H19   -3.604  0.147   -1.027
H20   -4.236  -0.604  0.528
H21   2.283   0.403   -0.690
H22   2.369   2.873   -0.708
H23   0.599   2.941   -0.268
H24   1.765   1.588   -2.800
H25   0.010   1.709   -2.345

C4=C5 Z: C3 and C6 on the same side